Computed isomers (isolated molecules, 298.15 K):

C9H17NO2 (±0.9 kJ/mol)

isomer,ΔH relative to the lowest isomer listed (kJ/mol)
CCOCO[C@@H]1C[C@H]2NCC[C@@H]21,108.7
CCOCO[C@@H]1C[C@H]2NCC[C@H]21,1.5
CCOCO[C@@H]1C[C@@H]2NCC[C@@H]21,0.0

C10H12F2N2 (±1 kJ/mol)

isomer,ΔH relative to the lowest isomer listed (kJ/mol)
CN(/C=C\c1ccncc1)CC(F)F,19.0
CN(/C=C/c1ccncc1)CC(F)F,0.0

C12H14ClNO (±1 kJ/mol)

isomer,ΔH relative to the lowest isomer listed (kJ/mol)
O/N=C(/CC1CCC1)c1ccc(Cl)cc1,6.0
O/N=C(\CC1CCC1)c1ccc(Cl)cc1,0.0

C11H13N5S (±3 kJ/mol)

isomer,ΔH relative to the lowest isomer listed (kJ/mol)
c1cc(/N=N/[C@@H]2CCCSC2)c2n[nH]nc2c1,17.4
c1cc2nn[nH]c2cc1/N=N/[C@@H]1CCCCS1,8.1
CN(C)Cc1nsc(/N=N/c2ccccc2)n1,0.0

C4H8O2 (±0.7 kJ/mol)

isomer,ΔH relative to the lowest isomer listed (kJ/mol)
CO/C=C(\C)O,17.9
CO/C=C(/C)O,0.0

C5H10S2 (±0.7 kJ/mol)

isomer,ΔH relative to the lowest isomer listed (kJ/mol)
S[C@@H]1CCC[C@@H]1S,2.2
S[C@@H]1CCC[C@H]1S,0.0